Calculated positions (Å), relaxed molecules. Atoms in the order of the SMILES, hydrogens last

CC#CCC(=O)O[C@H](C)CCCO

atom,x (Å),y (Å),z (Å)
C1,3.228,-2.407,0.411
C2,2.012,-2.322,-0.391
C3,1.004,-2.222,-1.045
C4,-0.205,-2.121,-1.856
C5,-1.303,-1.235,-1.298
O6,-2.458,-1.357,-1.612
O7,-0.837,-0.300,-0.463
C8,-1.829,0.606,0.102
C9,-2.134,1.703,-0.894
C10,-1.282,1.085,1.436
C11,-0.134,2.091,1.396
C12,1.123,1.608,0.683
O13,1.589,0.368,1.184
H14,3.249,-3.330,0.985
H15,3.275,-1.564,1.099
H16,4.109,-2.379,-0.227
H17,0.039,-1.718,-2.842
H18,-0.652,-3.099,-2.022
H19,-2.726,0.012,0.276
H20,-1.229,2.241,-1.172
H21,-2.588,1.285,-1.789
H22,-2.832,2.413,-0.452
H23,-2.117,1.534,1.977
H24,-0.975,0.209,2.009
H25,-0.460,3.024,0.929
H26,0.129,2.333,2.428
H27,0.954,1.538,-0.393
H28,1.924,2.331,0.844
H29,1.129,-0.323,0.696

OC[C@H]1C[C@H]1/C=C\C(F)F

atom,x (Å),y (Å),z (Å)
O1,1.030,1.332,1.924
C2,0.816,1.926,0.655
C3,-0.507,1.531,0.070
C4,-0.701,1.440,-1.409
C5,-0.650,0.170,-0.596
C6,0.525,-0.708,-0.725
C7,0.635,-1.949,-0.241
C8,-0.430,-2.622,0.564
F9,-0.791,-1.848,1.631
F10,-1.566,-2.815,-0.165
H11,0.813,0.399,1.848
H12,0.853,3.003,0.818
H13,1.625,1.672,-0.037
H14,-1.364,1.831,0.656
H15,0.157,1.646,-2.035
H16,-1.650,1.739,-1.825
H17,-1.589,-0.329,-0.414
H18,1.378,-0.308,-1.263
H19,1.539,-2.519,-0.404
H20,-0.123,-3.590,0.953

c1ccc(C[C@H]2CCN2)cc1

atom,x (Å),y (Å),z (Å)
C1,-2.090,2.867,-0.053
C2,-1.466,2.385,1.093
C3,-0.387,1.514,0.989
C4,0.086,1.112,-0.262
C5,1.213,0.123,-0.367
C6,0.700,-1.303,-0.293
C7,1.702,-2.466,-0.172
C8,0.718,-3.056,0.853
N9,0.144,-1.700,1.023
C10,-0.548,1.600,-1.404
C11,-1.628,2.471,-1.304
H12,-2.926,3.547,0.028
H13,-1.817,2.690,2.069
H14,0.094,1.133,1.880
H15,1.923,0.270,0.447
H16,1.745,0.260,-1.312
H17,-0.004,-1.485,-1.114
H18,1.915,-3.045,-1.065
H19,2.630,-2.142,0.295
H20,1.126,-3.491,1.764
H21,0.032,-3.767,0.387
H22,-0.864,-1.659,1.093
H23,-0.190,1.300,-2.381
H24,-2.104,2.845,-2.199

O=C(S)CCl

atom,x (Å),y (Å),z (Å)
O1,-0.115,-0.760,-1.527
C2,-0.084,-0.036,-0.566
S3,-0.384,1.709,-0.629
C4,0.231,-0.628,0.796
Cl5,0.245,0.535,2.131
H6,-0.585,1.663,-1.952
H7,-0.517,-1.387,1.010
H8,1.209,-1.097,0.738

C=C(C)C(=C=O)CC(C)=O

atom,x (Å),y (Å),z (Å)
C1,0.472,0.927,1.662
C2,1.025,0.636,0.477
C3,2.505,0.434,0.318
C4,0.205,0.498,-0.729
C5,0.779,0.209,-1.885
O6,1.265,-0.047,-2.911
C7,-1.293,0.666,-0.701
C8,-2.020,-0.399,0.115
C9,-1.569,-1.823,-0.051
O10,-2.935,-0.088,0.843
H11,-0.590,1.078,1.787
H12,1.093,1.022,2.541
H13,2.723,-0.557,-0.084
H14,2.924,1.167,-0.374
H15,3.013,0.535,1.273
H16,-1.695,0.608,-1.716
H17,-1.567,1.640,-0.296
H18,-0.591,-1.944,0.416
H19,-2.285,-2.487,0.424
H20,-1.457,-2.074,-1.106

CP(C)/C=C\S(C)(=O)=O

atom,x (Å),y (Å),z (Å)
C1,0.341,0.976,2.617
P2,0.651,0.117,1.022
C3,1.922,1.238,0.318
C4,-0.834,0.723,0.140
C5,-1.312,0.295,-1.033
S6,-0.520,-0.930,-2.024
C7,-0.891,-2.447,-1.201
O8,0.902,-0.738,-1.950
O9,-1.185,-0.931,-3.293
H10,1.201,0.825,3.268
H11,0.182,2.047,2.487
H12,-0.529,0.540,3.107
H13,2.833,1.126,0.906
H14,1.605,2.281,0.348
H15,2.121,0.939,-0.707
H16,-1.421,1.484,0.650
H17,-2.218,0.681,-1.481
H18,-0.453,-2.415,-0.206
H19,-1.968,-2.579,-1.167
H20,-0.428,-3.228,-1.800